**Enthalpies of homolysis of O=[N+]([O-])CCCCO, calculated (gas phase, 298.15 K, ±1.9 kJ/mol)**

{"bond": "C-N", "radicals_formed": "O=[N+][O-] + [CH2]CCCO", "enthalpy_of_homolysis_kj_per_mol": 265.7}
{"bond": "C-C", "radicals_formed": "[CH2]CC[N+](=O)[O-] + [CH2]O", "enthalpy_of_homolysis_kj_per_mol": 367.4}
{"bond": "C-C", "radicals_formed": "[CH2][N+](=O)[O-] + [CH2]CCO", "enthalpy_of_homolysis_kj_per_mol": 384.8}
{"bond": "C-C", "radicals_formed": "[CH2]C[N+](=O)[O-] + [CH2]CO", "enthalpy_of_homolysis_kj_per_mol": 385.0}
{"bond": "C-H", "radicals_formed": "O=[N+]([O-])CCC[CH]O + [H]", "enthalpy_of_homolysis_kj_per_mol": 391.8}
{"bond": "C-O", "radicals_formed": "[CH2]CCC[N+](=O)[O-] + [OH]", "enthalpy_of_homolysis_kj_per_mol": 397.8}
{"bond": "C-H", "radicals_formed": "O=[N+]([O-])[CH]CCCO + [H]", "enthalpy_of_homolysis_kj_per_mol": 404.8}
{"bond": "C-H", "radicals_formed": "O=[N+]([O-])C[CH]CCO + [H]", "enthalpy_of_homolysis_kj_per_mol": 414.5}
{"bond": "C-H", "radicals_formed": "O=[N+]([O-])CC[CH]CO + [H]", "enthalpy_of_homolysis_kj_per_mol": 415.2}
{"bond": "O-H", "radicals_formed": "[O]CCCC[N+](=O)[O-] + [H]", "enthalpy_of_homolysis_kj_per_mol": 442.2}